Calculated geometry and vibrations (gas phase, Å, at the energy minimum):

**C#CCNC(=O)NCCN, C6H11N3O**

21
C#CCNC(=O)NCCN C6H11N3O
N -0.33 -0.94 -0.69
C -1.08 -1.10 -1.92
C -1.57 0.17 -2.46
N -0.35 -0.53 1.60
H 1.97 2.13 -0.04
H -0.44 -1.58 -2.66
H 1.51 -1.23 0.98
H 2.81 0.72 1.57
H -2.30 2.16 -3.27
C -1.05 -0.94 0.49
C -1.95 1.23 -2.89
O -2.22 -1.28 0.56
H -0.88 -0.68 2.43
H -1.92 -1.76 -1.71
C 1.10 -0.55 1.71
H 0.44 -0.30 -0.72
H 0.42 1.74 0.25
H 1.36 -0.93 2.70
N 1.36 1.36 0.21
H 1.42 1.48 2.35
C 1.72 0.83 1.53

Harmonic vibrations (cm^-1): 36, 46, 96, 138, 141, 214, 252, 282, 310, 334, 342, 470, 508, 548, 591, 637, 657, 668, 735, 781, 861, 893, 899, 922, 937, 1046, 1079, 1110, 1148, 1182, 1198, 1284, 1304, 1344, 1362, 1386, 1415, 1429, 1460, 1473, 1498, 1508, 1593, 1656, 1763, 2173, 3010, 3051, 3074, 3087, 3106, 3131, 3465, 3481, 3503, 3592, 3640
Zero-point energy: 466 kJ/mol
Entropy at 298.15 K (vibrations below 60 cm^-1 counted as 60): 431.6 J/(mol K)
Rotational constants (GHz): 1.854, 0.898, 0.690

**C#CCNC(=O)NCN(C)C, C7H13N3O**

24
C#CCNC(=O)NCN(C)C C7H13N3O
N -0.99 0.88 -0.68
C 0.92 -1.38 1.93
C 1.99 -1.49 -0.21
C -3.29 0.22 -0.73
O -0.05 2.51 -1.96
H -0.76 -0.02 -0.27
H 1.99 1.97 -0.76
H -4.89 -1.04 0.27
H 2.99 -1.48 0.25
H 1.67 -2.52 -0.33
H 2.39 0.76 1.10
H -2.54 2.07 -1.38
N 1.27 1.31 -0.53
H 1.88 -1.34 2.47
H 0.63 -2.42 1.83
C 1.36 0.63 0.73
H -2.17 0.72 -2.43
C 0.06 1.63 -1.12
C -2.26 1.02 -1.38
H 0.17 -0.86 2.52
C -4.13 -0.45 -0.20
H 2.05 -1.02 -1.19
N 1.02 -0.78 0.61
H 0.68 1.06 1.47

Harmonic vibrations (cm^-1): 28, 62, 73, 90, 119, 170, 227, 247, 260, 283, 312, 316, 366, 399, 433, 491, 516, 612, 640, 672, 694, 705, 783, 864, 935, 997, 1012, 1043, 1064, 1069, 1124, 1145, 1184, 1202, 1249, 1258, 1294, 1311, 1346, 1391, 1431, 1441, 1458, 1482, 1494, 1499, 1510, 1511, 1512, 1522, 1572, 1765, 2184, 2953, 2956, 2966, 3037, 3045, 3083, 3095, 3102, 3131, 3146, 3465, 3504, 3652
Zero-point energy: 535 kJ/mol
Entropy at 298.15 K (vibrations below 60 cm^-1 counted as 60): 464.2 J/(mol K)
Rotational constants (GHz): 1.303, 0.736, 0.519

**C#CCNC(=O)NCS, C5H8N2OS**

17
C#CCNC(=O)NCS C5H8N2OS
H -1.47 -0.96 0.13
O 1.02 0.82 -0.49
C 0.26 -3.39 -1.75
C 0.70 1.57 2.10
H 0.02 -0.22 -2.30
H -1.62 -0.88 -2.39
C -0.15 -2.26 -1.79
H -1.10 0.59 1.76
C 0.06 0.38 0.11
S 0.33 3.30 1.70
C -0.69 -0.89 -1.82
H 0.58 1.48 3.18
H 0.65 -4.38 -1.71
H 0.76 3.23 0.44
N -0.14 0.59 1.46
N -0.94 -0.36 -0.49
H 1.73 1.36 1.84

Harmonic vibrations (cm^-1): 23, 51, 81, 99, 220, 227, 290, 306, 345, 354, 460, 527, 530, 603, 645, 674, 682, 711, 772, 805, 917, 940, 1037, 1073, 1089, 1186, 1239, 1292, 1302, 1336, 1386, 1465, 1477, 1511, 1560, 1768, 2177, 2707, 3075, 3105, 3132, 3174, 3464, 3605, 3615
Zero-point energy: 341 kJ/mol
Entropy at 298.15 K (vibrations below 60 cm^-1 counted as 60): 422.1 J/(mol K)
Rotational constants (GHz): 4.502, 0.547, 0.535

**C#CCNC(=O)NCS(C)(=O)=O, C6H10N2O3S**

22
C#CCNC(=O)NCS(C)(=O)=O C6H10N2O3S
C -1.37 -1.73 -0.38
S -2.56 -0.43 -0.30
H -1.14 -1.93 -1.42
C 2.67 -0.57 1.21
O -3.69 -0.78 -1.10
H 2.46 -2.50 2.38
H -1.86 -2.59 0.08
O -2.73 -0.06 1.08
C 0.59 1.01 -0.52
N 1.51 1.41 0.41
N -0.69 1.50 -0.33
H 3.51 1.34 0.94
H -0.94 1.82 0.60
H -1.39 0.65 -2.07
C 2.77 0.70 0.48
O 0.88 0.32 -1.48
C 2.55 -1.59 1.84
H 1.15 1.74 1.29
H 3.08 0.50 -0.55
H -0.48 -1.46 0.18
C -1.76 0.97 -1.11
H -2.56 1.69 -1.23

Harmonic vibrations (cm^-1): 26, 35, 54, 70, 96, 188, 204, 212, 228, 259, 302, 312, 345, 355, 422, 457, 483, 534, 569, 608, 649, 675, 690, 696, 785, 789, 882, 935, 967, 970, 1007, 1071, 1089, 1170, 1208, 1226, 1271, 1305, 1328, 1360, 1375, 1386, 1440, 1452, 1460, 1472, 1530, 1567, 1766, 2175, 3064, 3084, 3086, 3140, 3166, 3169, 3183, 3460, 3613, 3622
Zero-point energy: 443 kJ/mol
Entropy at 298.15 K (vibrations below 60 cm^-1 counted as 60): 484.5 J/(mol K)
Rotational constants (GHz): 1.504, 0.475, 0.422